## Enthalpies of isomers (calculated, gas phase, 298.15 K)

### C12H20N4O3Si (±0.9 kcal/mol)

{"isomer": "C=CC[Si@@](C)(CNO)c1c([N+](=O)[O-])cnnc1C(C)C", "relative_enthalpy_kcal_per_mol": 141.0}
{"isomer": "C[Si](C)(C)O/N=C/[C@@H]1c2n[nH]nc2C[C@@H](C=O)[C@H]1CO", "relative_enthalpy_kcal_per_mol": 28.2}
{"isomer": "COC(=O)Oc1ncnn1[C@@](C)(CC#N)C[Si](C)(C)C", "relative_enthalpy_kcal_per_mol": 0.0}

### C4H6O2 (±0.3 kcal/mol)

{"isomer": "C1=CCOOC1", "relative_enthalpy_kcal_per_mol": 85.6}
{"isomer": "OCC1=C[C@@H]1O", "relative_enthalpy_kcal_per_mol": 69.3}
{"isomer": "O=C[C@@H]1CCO1", "relative_enthalpy_kcal_per_mol": 42.9}
{"isomer": "OC1=C[C@@H](O)C1", "relative_enthalpy_kcal_per_mol": 41.0}
{"isomer": "O=C[C@@H]1C[C@@H]1O", "relative_enthalpy_kcal_per_mol": 34.2}
{"isomer": "C[C@@H]1COC1=O", "relative_enthalpy_kcal_per_mol": 13.7}
{"isomer": "O=C(O)C1CC1", "relative_enthalpy_kcal_per_mol": 9.4}
{"isomer": "O=C1CCCO1", "relative_enthalpy_kcal_per_mol": 0.0}

### C8H12O4 (±0.5 kcal/mol)

{"isomer": "C#CCC[C@@](O)(CC(=O)O)OC", "relative_enthalpy_kcal_per_mol": 9.0}
{"isomer": "CC#C[C@@](O)(CCC(=O)O)OC", "relative_enthalpy_kcal_per_mol": 6.7}
{"isomer": "CC#CC[C@@](O)(OC)OC(C)=O", "relative_enthalpy_kcal_per_mol": 5.9}
{"isomer": "CO[C@@](O)(CO)Cc1ccco1", "relative_enthalpy_kcal_per_mol": 0.0}

### C9H10N2O3 (±0.6 kcal/mol)

{"isomer": "O=C(C[N+](=O)[O-])NCc1ccccc1", "relative_enthalpy_kcal_per_mol": 70.2}
{"isomer": "CC(=O)N[C@@H](c1ccccc1)[N+](=O)[O-]", "relative_enthalpy_kcal_per_mol": 64.8}
{"isomer": "COC(=O)/C(Cc1ccncc1)=N/O", "relative_enthalpy_kcal_per_mol": 54.8}
{"isomer": "CC(=O)OC/C(=N\\O)c1ccncc1", "relative_enthalpy_kcal_per_mol": 50.9}
{"isomer": "O=C(O)[C@@H](Nc1ccncc1)[C@H]1CO1", "relative_enthalpy_kcal_per_mol": 38.4}
{"isomer": "COC(=O)c1cccnc1NC(C)=O", "relative_enthalpy_kcal_per_mol": 0.0}

### C8H13NOS (±0.2 kcal/mol)

{"isomer": "C1C[C@@]23CCS[C@H]2OC[C@@H]3N1", "relative_enthalpy_kcal_per_mol": 61.2}
{"isomer": "C1C[C@@]23CCS[C@@H]2OC[C@@H]3N1", "relative_enthalpy_kcal_per_mol": 17.5}
{"isomer": "C1C[C@@]23CCS[C@H]2OC[C@H]3N1", "relative_enthalpy_kcal_per_mol": 16.5}
{"isomer": "C1C[C@@]23CCS[C@@H]2OC[C@H]3N1", "relative_enthalpy_kcal_per_mol": 0.0}

### C15H19F3N2O2S (±1 kcal/mol)

{"isomer": "Nc1cc(SCO[C@@H]2[C@@H]3C[C@@H]3C[C@H]3C[C@H](C(F)(F)F)C[C@H]32)no1", "relative_enthalpy_kcal_per_mol": 0.5}
{"isomer": "CSC[C@@H]1NC[C@@](F)(Oc2ccccc2)[C@@H](/C=N/O)[C@@H]1C(F)F", "relative_enthalpy_kcal_per_mol": 0.0}